**Isomers of C10H10O4, computed (isolated molecules, 298.15 K, ±1 kJ/mol)**

isomer,relative enthalpy (kJ/mol)
CC(=O)/C=C/C(=O)OCc1ccco1,0.0
CC(=O)/C=C\C(=O)OCc1ccco1,14.6